**Isomers, calculated (gas phase, 298.15 K)**

C14H18ClN5S (±0.3 kcal/mol):

isomer: relative enthalpy (kcal/mol)
Clc1nsc(C[C@@H]2NCCC[C@H]2NCc2cccnc2)n1: 0.0
Clc1nsc(C[C@@H]2NCCC[C@@H]2NCc2cccnc2)n1: 1.3

C11H9F5O (±0.3 kcal/mol):

O/C(=C\c1ccc(C(F)(F)F)cc1)CC(F)F: 0.0
O/C(=C/c1ccc(C(F)(F)F)cc1)CC(F)F: 1.3

C5H10ClP (±0.3 kcal/mol):

Cl[P@@H]CC1CCC1: 0.0
C/C(=C\Cl)P(C)C: 1.3
CP(C)/C=C/CCl: 4.1
CP(C)[C@@H]1C[C@H]1Cl: 10.6
ClC[P@@H]C1CCC1: 17.5

C6H8Si (±0.3 kcal/mol):

[SiH3]c1ccccc1 (silylbenzene): 0.0
C#C/C=C\C=C\[SiH3]: 60.9
C#CC(=C)/C=C/[SiH3]: 61.9
CC#CCC#C[SiH3]: 70.1
C#CCC=C=C[SiH3]: 77.1
C#CCC#CC[SiH3]: 79.4
CC#CC1=C[C@@H]1[SiH3]: 93.7
C#CC[C@@H]1C=C1[SiH3]: 94.0

C6H10FNS (±0.19 kcal/mol):

C=C[C@@H](CF)S/C=C\N: 0.0
C=C[C@@H](CF)S/C=C/N: 2.7

C5H8N4O2 (±0.5 kcal/mol):

N#CCNC(=O)NCC(N)=O: 0.0
N#CCNC(=O)[C@@H](N)C(N)=O: 0.7
N#C[C@@H](N)C(=O)NCC(N)=O: 5.5
Cc1noc(CNC(N)=O)n1: 19.8
COC(=O)N(C)c1cnn[nH]1: 37.1
CC(=O)Nc1c[nH]nc1NO: 58.0
CCOc1[nH]nnc1/C=N/O: 89.9
CN(C)c1cc([N+](=O)[O-])[nH]n1: 104.2

C18H30N4OS (±0.3 kcal/mol):

C1CC[C@@H]2C[C@@H](CC[C@H]3NCc4nsnc4O3)CCCN[C@@H]2CC1: 0.0
C1CC[C@@H]2C[C@@H](CC[C@@H]3NCc4nsnc4O3)CCCN[C@@H]2CC1: 1.1
C1CC[C@@H]2C[C@H](CC[C@@H]3NCc4nsnc4O3)CCCN[C@@H]2CC1: 2.3
C1CC[C@@H]2C[C@@H](CC[C@H]3NCc4nsnc4O3)CCCN[C@H]2CC1: 3.3

C6H9NO2 (±0.19 kcal/mol):

N/C=C\C=C/CC(=O)O: 0.0
N/C=C/C=C/CC(=O)O: 0.2
N/C=C\C=C\CC(=O)O: 0.7
N/C=C/C=C\CC(=O)O: 0.9